# Calculated isomers of C11H14S (gas phase, 298.15 K, ±0.2 kcal/mol)

isomer	ΔH relative to the lowest isomer listed (kcal/mol)
C=C[C@@H](S/C=C\C#CC)C(=C)C	0.0
C=C[C@@H](S/C=C/C#CC)C(=C)C	1.2